Tautomers, computed (gas phase, 298.15 K, from a machine-learned potential, ±1.9 kJ/mol)

| tautomer A | tautomer B | ΔH (A to B) (kJ/mol) | ΔG (A to B) (kJ/mol) | B at equilibrium (%) |
| --- | --- | --- | --- | --- |
| carboxymethylcyclobutane, O=C(O)CC1CCC1 | OC(O)=CC1CCC1 | 107.1 | 105.2 | <1 |
| CC(=O)NC(O)C=CC(=O)CF | CC(=O)NC(O)C=CC(O)=CF | 24.8 | 27.8 | <1 |
| CC(=O)NC(O)C=CC(=O)CF | C=C(O)NC(O)C=CC(O)=CF | 137.0 | 142.6 | <1 |
| CC(=O)NC(O)C=CC(=O)CF | C=C(O)NC(O)C=CC(=O)CF | 113.2 | 114.0 | <1 |
| CC(=O)NC(O)C=CC(=O)CF | CC(O)=NC(O)C=CC(O)=CF | 100.9 | 106.4 | <1 |
| CNc1nc(Cl)cc(C(=O)O)c1Br | CN=c1[nH]c(Cl)cc(C(=O)O)c1Br | 86.1 | 88.6 | <1 |
| CC(=O)Oc1cc(N(C)C)n[nH]1 | CC(=O)Oc1cc(N(C)C)[nH]n1 | 6.1 | 5.1 | 11 |
| CC(=O)Oc1cc(N(C)C)n[nH]1 | C=C(O)Oc1cc(N(C)C)n[nH]1 | 113.4 | 114.8 | <1 |
| CC(=O)Oc1cc(N(C)C)n[nH]1 | C=C(O)Oc1cc(N(C)C)[nH]n1 | 99.1 | 100.9 | <1 |
| CC(=O)Nc1nncs1 | CC(O)=Nc1nncs1 | 18.7 | 22.3 | <1 |
| CC(=O)Nc1nncs1 | C=C(O)Nc1nncs1 | 99.1 | 101.0 | <1 |
| CC(=O)Nc1nncs1 | C=C(O)N=c1[nH]ncs1 | 112.7 | 114.7 | <1 |
| CC(=O)Nc1nncs1 | CC(=O)N=c1[nH]ncs1 | 19.5 | 21.3 | <1 |
| CSCC(=O)COC(C)=O | C=C(O)OCC(O)=CSC | 138.7 | 141.1 | <1 |
| CSCC(=O)COC(C)=O | C=C(O)OCC(=O)CSC | 112.2 | 113.6 | <1 |
| CSCC(=O)COC(C)=O | CSC=C(O)COC(C)=O | 29.4 | 28.5 | <1 |
| CSCC(=O)COC(C)=O | CSCC(O)=COC(C)=O | 39.9 | 39.5 | <1 |